Conformers, computed (isolated molecules, atoms numbered as in the SMILES, hydrogens last, ±0.4 kJ/mol):

**CC(=O)C[C@@H](Cl)CC[C@@H]1CO1**

conformer	shape	energy above the lowest (kJ/mol)
1	C1-C2-C4-C5 174°; C2-C4-C5-Cl6 152°; C4-C5-C7-C8 67°; C5-C7-C8-C9 -101°; C7-C8-C9-C10 137°	0.00
2	C1-C2-C4-C5 160°; C2-C4-C5-Cl6 171°; C4-C5-C7-C8 -76°; C5-C7-C8-C9 55°; C7-C8-C9-C10 123°	0.88
3	C1-C2-C4-C5 42°; C2-C4-C5-Cl6 59°; C4-C5-C7-C8 174°; C5-C7-C8-C9 -68°; C7-C8-C9-C10 144°	1.10
4	C1-C2-C4-C5 -123°; C2-C4-C5-Cl6 70°; C4-C5-C7-C8 68°; C5-C7-C8-C9 62°; C7-C8-C9-C10 -97°	2.28
5	C1-C2-C4-C5 -124°; C2-C4-C5-Cl6 65°; C4-C5-C7-C8 70°; C5-C7-C8-C9 179°; C7-C8-C9-C10 144°	2.49

**CC(=O)C[C@@H](Cl)CC[C@H]1CO1**

conformer	shape	energy above the lowest (kJ/mol)
1	C1-C2-C4-C5 173°; C2-C4-C5-Cl6 174°; C4-C5-C7-C8 -53°; C5-C7-C8-C9 88°; C7-C8-C9-C10 -161°	0.00
2	C1-C2-C4-C5 172°; C2-C4-C5-Cl6 166°; C4-C5-C7-C8 175°; C5-C7-C8-C9 -61°; C7-C8-C9-C10 99°	1.81
3	C1-C2-C4-C5 171°; C2-C4-C5-Cl6 167°; C4-C5-C7-C8 174°; C5-C7-C8-C9 -178°; C7-C8-C9-C10 -142°	2.16
4	C1-C2-C4-C5 109°; C2-C4-C5-Cl6 -67°; C4-C5-C7-C8 59°; C5-C7-C8-C9 59°; C7-C8-C9-C10 -149°	2.36
5	C1-C2-C4-C5 44°; C2-C4-C5-Cl6 60°; C4-C5-C7-C8 64°; C5-C7-C8-C9 57°; C7-C8-C9-C10 -150°	2.61

**CC(=O)C[C@@H](Cl)CC[N+](=O)[O-]**

conformer	shape	energy above the lowest (kJ/mol)
1	C1-C2-C4-C5 164°; C2-C4-C5-Cl6 171°; C4-C5-C7-C8 -63°; C5-C7-C8-N9 73°; C7-C8-N9-O10 40°	0.00
2	C1-C2-C4-C5 170°; C2-C4-C5-Cl6 167°; C4-C5-C7-C8 175°; C5-C7-C8-N9 -180°; C7-C8-N9-O10 122°	5.83
3	C1-C2-C4-C5 -153°; C2-C4-C5-Cl6 68°; C4-C5-C7-C8 178°; C5-C7-C8-N9 -67°; C7-C8-N9-O10 163°	6.28
4	C1-C2-C4-C5 -136°; C2-C4-C5-Cl6 67°; C4-C5-C7-C8 179°; C5-C7-C8-N9 -175°; C7-C8-N9-O10 -87°	8.56

**CC(=O)CC[C@@H](Cl)C(C)C**

conformer	shape	energy above the lowest (kJ/mol)
1	C1-C2-C4-C5 -171°; C2-C4-C5-C6 66°; C4-C5-C6-Cl7 64°; C5-C6-C8-C9 -60°	0.00
2	C1-C2-C4-C5 -174°; C2-C4-C5-C6 69°; C4-C5-C6-Cl7 66°; C5-C6-C8-C9 -54°	1.62
3	C1-C2-C4-C5 176°; C2-C4-C5-C6 175°; C4-C5-C6-Cl7 64°; C5-C6-C8-C9 174°	3.77
4	C1-C2-C4-C5 176°; C2-C4-C5-C6 175°; C4-C5-C6-Cl7 64°; C5-C6-C8-C9 -55°	5.44

**CC(=O)CC[C@@H](Cl)C(F)F**

conformer	shape	energy above the lowest (kJ/mol)
1	C1-C2-C4-C5 -177°; C2-C4-C5-C6 66°; C4-C5-C6-Cl7 61°; C5-C6-C8-F9 -52°	0.00
2	C1-C2-C4-C5 167°; C2-C4-C5-C6 -60°; C4-C5-C6-Cl7 -177°; C5-C6-C8-F9 75°	2.31
3	C1-C2-C4-C5 165°; C2-C4-C5-C6 -83°; C4-C5-C6-Cl7 -66°; C5-C6-C8-F9 -72°	3.92
4	C1-C2-C4-C5 176°; C2-C4-C5-C6 178°; C4-C5-C6-Cl7 65°; C5-C6-C8-F9 66°	5.23
5	C1-C2-C4-C5 -166°; C2-C4-C5-C6 85°; C4-C5-C6-Cl7 -179°; C5-C6-C8-F9 69°	6.57

**CC(=O)CC[C@@H](Cl)C1CC1**

conformer	shape	energy above the lowest (kJ/mol)
1	C1-C2-C4-C5 -171°; C2-C4-C5-C6 66°; C4-C5-C6-Cl7 62°; C5-C6-C8-C9 157°	0.00
2	C1-C2-C4-C5 172°; C2-C4-C5-C6 -63°; C4-C5-C6-Cl7 -176°; C5-C6-C8-C9 164°	5.23
3	C1-C2-C4-C5 -173°; C2-C4-C5-C6 68°; C4-C5-C6-Cl7 62°; C5-C6-C8-C9 -82°	5.32
4	C1-C2-C4-C5 161°; C2-C4-C5-C6 -83°; C4-C5-C6-Cl7 -68°; C5-C6-C8-C9 -89°	6.85